Distorted molecules, calculated positions (bohr), displacements from the relaxed shape (bohr), forces (hartree/bohr, ±0.00018) and work on the way back, half of force times distance (hartree). Atoms in the order of the SMILES, hydrogens last

## COC(=O)CC(=O)C[C@@H](O)c1ccncc1

atom x y z dx dy dz Fx Fy Fz work
C1 -3.635 7.315 -4.949 0.000 0.000 0.000 0.0004 0.0002 -0.0006 0.0000
O2 -1.939 7.267 -2.832 0.000 0.000 0.000 0.0002 -0.0003 -0.0001 0.0000
C3 -0.806 5.045 -2.450 0.000 0.000 0.000 -0.0003 0.0009 0.0004 0.0000
O4 -1.148 3.197 -3.736 0.000 0.000 0.000 0.0000 -0.0006 -0.0001 0.0000
C5 0.944 5.171 -0.201 0.000 0.000 0.000 -0.0002 -0.0005 -0.0003 0.0000
C6 2.419 2.736 0.078 0.000 0.000 0.000 -0.0013 0.0016 0.0072 0.0000
O7 4.648 2.665 -0.459 0.000 0.000 0.000 -0.0003 -0.0011 -0.0005 0.0000
C8 1.008 0.468 1.067 0.000 0.000 0.000 -0.0079 0.0080 0.0646 0.0000
C9 2.446 -1.999 0.656 0.000 0.000 0.000 -0.0003 0.0019 0.0097 0.0000
O10 4.740 -2.004 2.022 0.000 0.000 0.000 -0.0004 -0.0011 -0.0016 0.0000
C11 0.862 -4.203 1.499 0.000 0.000 0.000 -0.0003 -0.0011 -0.0001 0.0000
C12 -1.213 -4.970 0.074 0.000 0.000 0.000 0.0007 0.0002 0.0003 0.0000
C13 -2.677 -6.969 0.930 0.000 0.000 0.000 -0.0003 -0.0004 0.0004 0.0000
N14 -2.221 -8.229 3.073 0.000 0.000 0.000 -0.0002 0.0003 -0.0007 0.0000
C15 -0.224 -7.481 4.416 0.000 0.000 0.000 0.0004 0.0003 0.0001 0.0000
C16 1.364 -5.502 3.724 0.000 0.000 0.000 0.0003 0.0004 -0.0002 0.0000
H17 -4.366 9.226 -5.018 0.000 0.000 0.000 0.0000 -0.0002 0.0001 0.0000
H18 -2.621 6.857 -6.676 0.000 0.000 0.000 -0.0003 0.0001 0.0004 0.0000
H19 -5.151 5.960 -4.672 0.000 0.000 0.000 -0.0002 -0.0001 0.0000 0.0000
H20 2.248 6.740 -0.447 0.000 0.000 0.000 0.0001 0.0002 -0.0001 0.0000
H21 -0.197 5.531 1.480 0.000 0.000 0.000 0.0000 -0.0003 -0.0002 0.0000
H22 -0.844 0.399 0.167 0.000 0.000 0.000 -0.0018 0.0006 0.0053 0.0000
H23 0.608 0.828 3.704 -0.092 0.084 0.609 0.0126 -0.0105 -0.0830 0.0263
H24 2.821 -2.196 -1.369 0.000 0.000 0.000 -0.0007 0.0013 -0.0010 0.0000
H25 5.707 -0.616 1.352 0.000 0.000 0.000 0.0002 0.0004 0.0002 0.0000
H26 -1.677 -4.042 -1.689 0.000 0.000 0.000 -0.0002 0.0000 -0.0002 0.0000
H27 -4.291 -7.600 -0.156 0.000 0.000 0.000 0.0000 0.0000 0.0000 0.0000
H28 0.135 -8.520 6.141 0.000 0.000 0.000 0.0000 -0.0001 0.0000 0.0000
H29 2.969 -4.993 4.875 0.000 0.000 0.000 -0.0003 -0.0001 -0.0002 0.0000

Sum of the work: 0.0263 hartree. Energy above the relaxed shape: 0.0357 hartree

## C1=C(Cc2ccccc2)[C@@H]2CC[C@H]1C2

atom x y z dx dy dz Fx Fy Fz work
C1 1.719 3.215 2.614 0.087 0.005 0.037 0.0019 -0.0045 -0.0071 0.0001
C2 2.098 1.333 0.824 -0.029 -0.093 -0.024 -0.0210 0.0572 0.0466 0.0029
C3 2.324 1.790 -1.879 -0.135 0.072 0.065 0.0259 -0.0506 -0.0482 0.0051
C4 0.220 0.402 -3.474 -0.140 -0.024 -0.092 0.0018 0.0648 0.0338 0.0025
C5 -2.136 1.785 -3.721 -0.132 0.209 -0.130 0.0690 -0.0367 0.0141 0.0093
C6 -3.830 0.298 -4.960 0.157 -0.059 -0.155 -0.0896 0.0783 0.0189 0.0108
C7 -3.539 -2.063 -5.871 0.094 -0.020 -0.046 -0.0143 -0.0514 -0.0388 -0.0007
C8 -1.258 -3.358 -5.716 0.027 -0.156 -0.087 -0.0131 0.1441 0.0643 0.0142
C9 0.601 -2.009 -4.321 -0.096 -0.040 0.097 -0.0265 -0.0042 -0.0258 -0.0001
C10 1.745 -1.127 2.186 -0.217 -0.022 -0.003 0.1717 0.0073 -0.0150 0.0187
C11 -0.688 -1.647 2.769 0.195 -0.109 -0.013 -0.1567 -0.0049 0.0023 0.0150
C12 -1.396 0.593 4.447 0.062 0.050 -0.321 -0.0252 0.0102 0.1173 0.0194
C13 1.189 1.991 5.294 0.057 0.097 0.227 0.0125 -0.0911 -0.1678 0.0231
C14 3.225 -0.480 4.751 0.288 -0.110 -0.070 -0.1939 -0.0345 0.0543 0.0279
H15 1.418 5.282 2.191 0.034 0.075 -0.036 0.0069 -0.0252 0.0034 0.0009
H16 2.575 3.739 -2.471 0.069 0.014 -0.058 -0.0076 0.0039 0.0070 0.0004
H17 4.181 0.839 -2.475 -0.085 -0.063 0.045 -0.0202 0.0117 0.0039 -0.0006
H18 -2.268 3.655 -2.741 0.022 0.225 0.035 -0.0092 -0.0214 -0.0177 0.0028
H19 -5.800 1.220 -4.947 0.005 -0.054 0.010 0.0257 -0.0218 -0.0117 -0.0006
H20 -5.202 -2.910 -6.883 -0.027 0.087 -0.117 0.0198 0.0067 0.0137 0.0008
H21 -1.069 -5.082 -6.199 -0.076 -0.020 0.221 0.0163 -0.1191 -0.0397 0.0038
H22 2.406 -2.721 -4.048 -0.118 0.158 0.223 0.0306 -0.0189 0.0053 0.0027
H23 2.778 -2.685 1.436 -0.103 -0.004 0.194 0.0069 -0.0130 -0.0199 0.0023
H24 -2.097 -1.520 1.163 -0.050 -0.134 0.068 0.0230 -0.0037 0.0049 0.0002
H25 -1.203 -3.535 3.566 -0.044 -0.118 -0.016 0.0148 0.0173 0.0033 0.0014
H26 -2.950 2.084 3.974 -0.024 0.240 -0.177 0.0287 -0.0345 0.0007 0.0045
H27 -1.928 -0.385 6.422 0.123 -0.101 -0.137 -0.0059 0.0240 -0.0386 -0.0011
H28 1.284 3.204 6.691 -0.020 0.153 -0.064 0.0016 0.0503 0.0778 -0.0013
H29 2.534 -2.069 6.314 -0.070 -0.239 0.073 0.0306 0.0365 -0.0373 0.0068
H30 4.963 0.124 4.863 0.046 -0.064 0.047 0.0954 0.0231 -0.0039 -0.0014

Sum of the work: 0.1698 hartree. Energy above the relaxed shape: 0.1675 hartree